Computed proton affinities (isolated molecules, 298.15 K, machine-learned potential, ±0.6 kcal/mol)

NNC1CCCSC1:

| ion formed | atom | proton affinity (kcal/mol) |
| --- | --- | --- |
| N[NH2+]C1CCCSC1 | N | 219.4 |
| [NH3+]NC1CCCSC1 | N | 217.8 |
| NNC1CCC[SH+]C1 | S | 209.0 |

CC(C)(CC=NO)C1(CC(O)S(=O)(=O)c2nnco2)CC1:

| ion formed | atom | proton affinity (kcal/mol) |
| --- | --- | --- |
| CC(C)(CC=[NH+]O)C1(CC(O)S(=O)(=O)c2nnco2)CC1 | N | 221.3 |
| CC(C)(CC=NO)C1(CC(O)S(=O)(=O)c2[nH+]nco2)CC1 | N | 212.2 |
| CC(C)(CC=NO)C1(CC(O)S(=O)(=O)c2n[nH+]co2)CC1 | N | 205.8 |
| CC(C)(CC=N[OH2+])C1(CC(O)S(=O)(=O)c2nnco2)CC1 | O | 202.3 |